Bond dissociation enthalpies (calculated, isolated molecules, 298.15 K, ±0.02 eV)

NCCC=CC(N)=O

bond: radicals formed, bond dissociation enthalpy (eV)
N-H: [NH]C(=O)C=CCCN + hydrogen atom ([H]), 4.865
C-H: NCCC=[C]C(N)=O + hydrogen atom ([H]), 4.766
C-H: NCC[C]=CC(N)=O + hydrogen atom ([H]), 4.612
C-C: [CH2]CN + [CH]=CC(N)=O, 4.467
C-C: [CH]=CCCN + N[C]=O, 4.363
N-H: [NH]CCC=CC(N)=O + hydrogen atom ([H]), 4.347
C-N: NCCC=C[C]=O + amino radical ([NH2]), 4.268
C-H: N[CH]CC=CC(N)=O + hydrogen atom ([H]), 3.986
C-N: amino radical ([NH2]) + [CH2]CC=CC(N)=O, 3.780
C-H: NC[CH]C=CC(N)=O + hydrogen atom ([H]), 3.709
C-C: [CH2]N + [CH2]C=CC(N)=O, 2.918

COc1cc(P(C)C)on1

C-H: COc1[c]c(P(C)C)on1 + hydrogen atom ([H]), 5.297
C-O: methoxy radical (C[O]) + CP(C)c1c[c]no1, 4.671
C-H: [CH2]Oc1cc(P(C)C)on1 + hydrogen atom ([H]), 4.319
C-H: [CH2]P(C)c1cc(OC)no1 + hydrogen atom ([H]), 4.295
C-P: COc1c[c]on1 + C[P]C, 4.042
C-O: methyl radical ([CH3]) + CP(C)c1cc([O])no1, 3.073
C-P: COc1cc([P]C)on1 + methyl radical ([CH3]), 3.068

C=CC(C#N)CC(C=C)C(=C)C

C-H: [CH]=CC(C#N)CC(C=C)C(=C)C + hydrogen atom ([H]), 4.864
C-H: [CH]=CC(CC(C#N)C=C)C(=C)C + hydrogen atom ([H]), 4.830
C-H: [CH]=C(C)C(C=C)CC(C#N)C=C + hydrogen atom ([H]), 4.822
C-H: C=[C]C(C#N)CC(C=C)C(=C)C + hydrogen atom ([H]), 4.758
C-H: C=[C]C(CC(C#N)C=C)C(=C)C + hydrogen atom ([H]), 4.694
C-C: C=C[CH]CC(C=C)C(=C)C + [C]#N, 4.607
C-H: C=CC(C#N)[CH]C(C=C)C(=C)C + hydrogen atom ([H]), 4.389
C-C: C=[C]C(C=C)CC(C#N)C=C + methyl radical ([CH3]), 4.319
C-C: vinyl radical ([CH]=C) + C=CC(C[CH]C#N)C(=C)C, 4.024
C-H: [CH2]C(=C)C(C=C)CC(C#N)C=C + hydrogen atom ([H]), 3.861
C-C: C=CC(C#N)C[CH]C(=C)C + vinyl radical ([CH]=C), 3.803
C-C: C=C[CH]CC(C#N)C=C + C=[C]C, 3.665
C-H: C=C[C](CC(C#N)C=C)C(=C)C + hydrogen atom ([H]), 3.518
C-H: C=C[C](C#N)CC(C=C)C(=C)C + hydrogen atom ([H]), 3.462
C-C: C=C[CH]C#N + [CH2]C(C=C)C(=C)C, 3.120
C-C: [CH2]C(C#N)C=C + C=C[CH]C(=C)C, 2.963

Sc1nnns1

C-S: sulfanyl radical ([SH]) + [c]1nnns1, 3.941
S-H: [S]c1nnns1 + hydrogen atom ([H]), 3.740

NC(=O)c1cccc(NC(=O)CS)c1

C-H: NC(=O)c1cc[c]c(NC(=O)CS)c1 + hydrogen atom ([H]), 4.922
C-H: NC(=O)c1c[c]cc(NC(=O)CS)c1 + hydrogen atom ([H]), 4.901
C-N: NC(=O)c1c[c]ccc1 + [NH]C(=O)CS, 4.899
C-H: NC(=O)c1[c]ccc(NC(=O)CS)c1 + hydrogen atom ([H]), 4.850
N-H: [NH]C(=O)c1cccc(NC(=O)CS)c1 + hydrogen atom ([H]), 4.820
C-H: NC(=O)c1[c]c(NC(=O)CS)ccc1 + hydrogen atom ([H]), 4.788
C-C: N[C]=O + O=C(CS)Nc1c[c]ccc1, 4.389
C-N: amino radical ([NH2]) + O=[C]c1cccc(NC(=O)CS)c1, 4.285
N-H: NC(=O)c1cccc([N]C(=O)CS)c1 + hydrogen atom ([H]), 4.261
C-H: NC(=O)c1cccc(NC(=O)[CH]S)c1 + hydrogen atom ([H]), 3.852
S-H: NC(=O)c1cccc(NC(=O)C[S])c1 + hydrogen atom ([H]), 3.773
C-N: [NH]c1cccc(C(N)=O)c1 + O=[C]CS, 3.727
C-C: NC(=O)c1cccc(N[C]=O)c1 + [CH2]S, 3.566
C-S: [CH2]C(=O)Nc1cccc(C(N)=O)c1 + sulfanyl radical ([SH]), 3.093

FC(F)c1cccc(Cc2ccncc2)c1

C-H: FC(F)c1[c]c(Cc2ccncc2)ccc1 + hydrogen atom ([H]), 4.937
C-H: FC(F)c1[c]ccc(Cc2ccncc2)c1 + hydrogen atom ([H]), 4.927
C-H: FC(F)c1cc[c]c(Cc2ccncc2)c1 + hydrogen atom ([H]), 4.910
C-H: FC(F)c1c[c]cc(Cc2ccncc2)c1 + hydrogen atom ([H]), 4.907
C-H: FC(F)c1cccc(Cc2[c]cncc2)c1 + hydrogen atom ([H]), 4.906
C-F: fluorine atom ([F]) + F[CH]c1cccc(Cc2ccncc2)c1, 4.685
C-H: FC(F)c1cccc(Cc2c[c]ncc2)c1 + hydrogen atom ([H]), 4.646
C-C: F[CH]F + [c]1cccc(Cc2ccncc2)c1, 4.597
C-H: F[C](F)c1cccc(Cc2ccncc2)c1 + hydrogen atom ([H]), 4.067
C-C: FC(F)c1c[c]ccc1 + [CH2]c1ccncc1, 3.992
C-C: [CH2]c1cccc(C(F)F)c1 + [c]1ccncc1, 3.934
C-H: FC(F)c1cccc([CH]c2ccncc2)c1 + hydrogen atom ([H]), 3.642

CS(=O)(=O)CSSCC(=O)O

O-H: CS(=O)(=O)CSSCC([O])=O + hydrogen atom ([H]), 4.746
C-O: CS(=O)(=O)CSSC[C]=O + hydroxyl radical ([OH]), 4.675
C-H: [CH2]S(=O)(=O)CSSCC(=O)O + hydrogen atom ([H]), 4.549
C-H: CS(=O)(=O)[CH]SSCC(=O)O + hydrogen atom ([H]), 4.110
C-H: CS(=O)(=O)CSS[CH]C(=O)O + hydrogen atom ([H]), 3.907
C-C: [CH2]SSCS(C)(=O)=O + O=[C]O, 3.740
C-S: methyl radical ([CH3]) + O=C(O)CSSC[S](=O)=O, 3.144
S-S: CS(=O)(=O)C[S] + O=C(O)C[S], 2.960
C-S: C[S](=O)=O + [CH2]SSCC(=O)O, 2.867
C-S: [CH2]S(C)(=O)=O + O=C(O)CS[S], 2.739
C-S: CS(=O)(=O)CS[S] + [CH2]C(=O)O, 2.436